## Computed bond lengths and angles (gas phase, atoms numbered as in the SMILES, hydrogens last)

### CC(C)CC(=N)B(O)O

bond	length (Å)
C1-C2	1.523
C2-C3	1.523
C2-C4	1.535
C4-C5	1.501
C5=N6	1.284
C5-B7	1.589
B7-O8	1.353
B7-O9	1.359

angle	value (degrees)
C1-C2-C3	110.7
C1-C2-C4	111.1
C3-C2-C4	109.9
C2-C4-C5	112.5
C4-C5-N6	124.9
C4-C5-B7	121.7
N6-C5-B7	113.5
C5-B7-O8	118.8
C5-B7-O9	119.8
O8-B7-O9	121.4

### CC(C)CC(=N)OC(F)(F)F

bond	length (Å)
C1-C2	1.523
C2-C3	1.522
C2-C4	1.533
C4-C5	1.496
C5=N6	1.258
C5-O7	1.384
O7-C8	1.362
C8-F9	1.326
C8-F10	1.324
C8-F11	1.322

angle	value (degrees)
C1-C2-C3	111.0
C1-C2-C4	111.1
C3-C2-C4	109.4
C2-C4-C5	113.1
C4-C5-N6	130.5
C4-C5-O7	108.9
N6-C5-O7	120.6
C5-O7-C8	119.8
O7-C8-F9	106.2
O7-C8-F10	112.5
O7-C8-F11	112.8
F9-C8-F10	108.1
F9-C8-F11	108.2
F10-C8-F11	108.8

### CC(C)CC(=N)[N+](=O)[O-]

bond	length (Å)
C1-C2	1.523
C2-C3	1.522
C2-C4	1.537
C4-C5	1.487
C5=N6	1.252
C5-N7	1.534
N7=O8	1.219
N7-O9	1.219

angle	value (degrees)
C1-C2-C3	111.0
C1-C2-C4	111.2
C3-C2-C4	109.0
C2-C4-C5	113.2
C4-C5-N6	127.3
C4-C5-N7	114.6
N6-C5-N7	118.2
C5-N7-O8	116.9
C5-N7-O9	117.4
O8-N7-O9	125.7